# Reaction enthalpies from bond strengths, calculated (isolated molecules, 298.15 K, bond dissociation enthalpies in kcal/mol, ±0.6 kcal/mol)

CN(C)COC(=O)c1cccc(O)c1 + S → CN(C)CS + O=C(O)c1cccc(O)c1: ΔH -1.7 kcal/mol
  broken: C-O in CN(C)COC(=O)c1cccc(O)c1 85.7, S-H in S 90.9
  formed: C-S in CN(C)CS 68.6, O-H in O=C(O)c1cccc(O)c1 109.7